A relaxed molecule: calculated positions (pm); atoms in no particular order

atom  x (pm)  y (pm)  z (pm)
H1    41.5    96.7    260.4
N2    484.6   58.8    147.4
C3    114.6   67.2    186.4
H4    -399.1  -54.5   -399.3
C5    341.8   43.3    118.4
O6    564.0   25.4    60.8
H7    -397.8  -2.1    48.5
C8    -69.5   -0.4    36.1
C9    -182.1  29.7    106.8
O10   515.6   104.1   256.6
H11   -406.2  71.0    -264.2
H12   136.1   -64.8   -125.3
H13   283.6   122.4   308.3
H14   378.6   -38.2   -75.6
C15   168.1   -23.9   -30.7
C16   -239.8  -59.8   -88.3
C17   303.4   -9.4    -3.8
C18   249.2   81.9    214.4
H19   -246.0  -195.4  -257.6
C20   72.3    14.3    63.8
C21   -293.0  -9.1    25.8
O22   -104.0  -55.7   -84.0
O23   -441.3  -130.0  -205.1
C24   -300.1  -114.0  -210.8
H25   -185.9  73.8    204.8
C26   -388.4  -31.4   -294.0

Bonds of each atom but hydrogen, with their lengths:
N2: C5 146.5, O6 122.1, O10 122.2
C3: H1 108.1, C18 138.3, C20 140.1
C5: N2 146.5, C17 138.5, C18 138.9
O6: N2 122.1
C8: C9 136.3, C20 145.2, O22 136.6
C9: C8 136.3, C21 142.7, H25 107.5
O10: N2 122.2
C15: H12 107.9, C17 138.7, C20 139.9
C16: C21 135.7, O22 135.9, C24 146.9
C17: C5 138.5, H14 107.9, C15 138.7
C18: C3 138.3, C5 138.9, H13 107.9
C20: C3 140.1, C8 145.2, C15 139.9
C21: H7 107.5, C9 142.7, C16 135.7
O22: C8 136.6, C16 135.9
O23: C24 142.2, C26 142.9
C24: C16 146.9, H19 108.4, O23 142.2, C26 146.8
C26: H4 108.3, H11 108.1, O23 142.9, C24 146.8

Double bond: N2=O10
Aromatic bonds: C3:C18, C3:C20, C5:C17, C5:C18, C8:C9, C8:O22, C9:C21, C15:C17, C15:C20, C16:C21, C16:O22

SMILES: O=[N+]([O-])c1ccc(-c2ccc([C@@H]3CO3)o2)cc1

Atoms in the order of the SMILES: O10, N2, O6, C5, C18, C3, C20, C8, C9, C21, C16, C24, C26, O23, O22, C15, C17